Effects of one substituent (calculated, isolated molecules, 298.15 K, machine-learned potential, ±0.5 kcal/mol)

Bond dissociation enthalpy:

| substituent | molecule | product | bond dissociation enthalpy (kcal/mol) |
| --- | --- | --- | --- |
| nitro | CN(C)c1cccc(OC[N+](=O)[O-])c1 | CN(C)c1cc[c]c(OC[N+](=O)[O-])c1 + [H] | 113.8 |
| formyl | CN(C)c1cccc(OCC=O)c1 | CN(C)c1cc[c]c(OCC=O)c1 + [H] | 113.6 |
| carboxy | CN(C)c1cccc(OCC(=O)O)c1 | CN(C)c1cc[c]c(OCC(=O)O)c1 + [H] | 113.6 |
| methoxycarbonyl | COC(=O)COc1cccc(N(C)C)c1 | COC(=O)COc1[c]ccc(N(C)C)c1 + [H] | 113.7 |
| methylthio | CSCOc1cccc(N(C)C)c1 | CSCOc1[c]ccc(N(C)C)c1 + [H] | 113.1 |

| substituent | molecule | product | bond dissociation enthalpy (kcal/mol) |
| --- | --- | --- | --- |
| carboxy | O=CCCCCCC(=O)O | [CH2]CCCC=O + [CH2]C(=O)O | 85.8 |
| fluoro | O=CCCCCCF | [CH2]CCCC=O + [CH2]F | 92.1 |
| acetoxy | CC(=O)OCCCCCC=O | [CH2]OC(C)=O + [CH2]CCCC=O | 89.6 |
| hydroxymethyl | O=CCCCCCCO | [CH2]CCCC=O + [CH2]CO | 90.0 |
| mercapto | O=CCCCCCS | [CH2]CCCC=O + [CH2]S | 83.0 |

Proton affinity:

| substituent | molecule | product | proton affinity (kcal/mol) |
| --- | --- | --- | --- |
| chloro | O=[N+]([O-])CNc1cccc(Cl)c1 | O=[N+]([O-])C[NH2+]c1cccc(Cl)c1 | 197.6 |
| acetamido | CC(=O)Nc1cccc(NC[N+](=O)[O-])c1 | CC(=O)Nc1cccc([NH2+]C[N+](=O)[O-])c1 | 206.0 |
| methyl | Cc1cccc(NC[N+](=O)[O-])c1 | Cc1cccc([NH2+]C[N+](=O)[O-])c1 | 203.1 |
| cyano | N#Cc1cccc(NC[N+](=O)[O-])c1 | N#Cc1cccc([NH2+]C[N+](=O)[O-])c1 | 192.3 |
| methylsulfonyl | CS(=O)(=O)c1cccc(NC[N+](=O)[O-])c1 | CS(=O)(=O)c1cccc([NH2+]C[N+](=O)[O-])c1 | 195.1 |